# Electron affinities of radicals (calculated, gas phase, 298.15 K, from a machine-learned potential, ±0.5 kcal/mol)

radical,anion,electron affinity (kcal/mol)
C=CC[N]C=CC(N)=O,C=CC[N-]C=CC(N)=O,52.4
C=CCNC=CC([NH])=O,C=CCNC=CC([NH-])=O,61.9